**Calculated geometry (isolated molecules, Å, at the energy minimum)**

c1cc2cnc3c(c2nn1)CNCCCC3, C12H14N4

Rotational constants (GHz): 1.091, 0.405, 0.322

30
c1cc2cnc3c(c2nn1)CNCCCC3 C12H14N4
H 3.401 3.321 2.734
H -2.332 0.560 -2.024
C 1.273 1.129 0.567
C -2.414 -1.196 -0.784
C -0.492 -2.883 -0.545
C 1.512 3.219 1.711
C -0.550 2.699 0.399
H -1.113 -1.438 0.916
C -1.572 -2.063 0.145
C 0.529 0.230 -0.256
H 0.040 -3.466 0.221
H 2.128 -0.907 -1.044
N -1.229 1.889 -0.363
C 0.735 2.382 0.902
N 0.427 -2.057 -1.323
N 2.506 0.732 1.005
H -3.171 -0.686 -0.185
H -1.005 3.652 0.647
C 1.190 -1.110 -0.527
H -2.949 -1.833 -1.492
C -1.628 -0.141 -1.581
H -2.227 -2.757 0.676
H 1.078 -2.659 -1.805
C -0.703 0.665 -0.711
N 3.214 1.524 1.757
H -0.958 -3.591 -1.233
H 1.160 4.198 2.006
H 1.481 -1.530 0.446
H -1.065 -0.629 -2.368
C 2.735 2.745 2.109

c1cc2cnc3cnncc3c2nn1, C9H5N5

Rotational constants (GHz): 1.678, 0.579, 0.431

19
c1cc2cnc3cnncc3c2nn1 C9H5N5
N -0.101 1.282 -1.662
N -1.185 1.914 -2.040
H -3.169 2.322 -1.734
N 3.371 -0.765 -0.382
H -3.390 0.861 0.298
C -2.333 1.760 -1.345
C 2.149 -1.695 1.339
C -0.147 0.478 -0.578
C -1.308 0.276 0.181
C -2.452 0.957 -0.231
H -2.156 -0.760 1.898
N -0.187 -1.239 1.698
C 1.042 -0.214 -0.161
C 2.299 -0.122 -0.794
C -1.252 -0.607 1.317
H 2.140 -2.347 2.202
N 3.294 -1.568 0.707
C 0.963 -1.037 0.955
H 2.422 0.503 -1.667